Computed geometry (isolated molecules, Å, at the energy minimum)

O[C@@H]1CC[C@@H](CS[C@@]23CCCN[C@@H]2CC3)[C@H]2CCCC[C@H]2C1, C19H33NOS

55
O[C@@H]1CC[C@@H](CS[C@@]23CCCN[C@@H]2CC3)[C@H]2CCCC[C@H]2C1
O -0.30 -0.87 5.43
C -0.81 -1.28 4.16
C 0.35 -1.69 3.25
C 0.03 -1.71 1.75
C 0.25 -0.35 1.08
C 0.43 -0.52 -0.43
S 2.04 -1.29 -0.79
C 2.26 -0.91 -2.54
C 1.28 -1.63 -3.48
C 0.05 -0.80 -3.85
C 0.48 0.54 -4.41
N 1.22 1.27 -3.39
C 2.41 0.59 -2.93
C 3.59 0.17 -3.85
C 3.73 -1.10 -3.00
C -0.80 0.73 1.37
C -2.11 0.57 0.60
C -3.02 1.78 0.80
C -3.26 2.08 2.28
C -1.94 2.22 3.02
C -1.07 0.96 2.87
C -1.74 -0.23 3.57
H 0.35 -0.18 5.28
H -1.41 -2.16 4.39
H 1.18 -1.00 3.41
H 0.70 -2.67 3.58
H -0.99 -2.06 1.57
H 0.69 -2.43 1.27
H 1.20 0.04 1.46
H -0.37 -1.14 -0.84
H 0.41 0.45 -0.94
H 1.00 -2.59 -3.04
H 1.81 -1.86 -4.42
H -0.58 -0.63 -2.97
H -0.54 -1.34 -4.58
H 1.05 0.38 -5.33
H -0.40 1.14 -4.67
H 1.45 2.20 -3.70
H 2.81 1.13 -2.07
H 3.26 -0.05 -4.87
H 4.45 0.85 -3.89
H 4.42 -0.96 -2.17
H 3.95 -2.04 -3.50
H -0.35 1.67 1.00
H -1.90 0.47 -0.47
H -2.63 -0.34 0.90
H -2.54 2.66 0.34
H -3.97 1.63 0.28
H -3.85 1.27 2.72
H -3.85 2.99 2.39
H -2.11 2.41 4.08
H -1.39 3.08 2.62
H -0.11 1.16 3.36
H -2.43 -0.73 2.88
H -2.36 0.13 4.39

Rotational constants (GHz): 0.464, 0.137, 0.116

O[C@@H]1CC[C@@H](CS[C@@]23CCCN[C@H]2CC3)[C@H]2CCCC[C@H]2C1, C19H33NOS

55
O[C@@H]1CC[C@@H](CS[C@@]23CCCN[C@H]2CC3)[C@H]2CCCC[C@H]2C1
O -0.55 -4.89 2.01
C -0.74 -3.66 1.29
C 0.53 -3.44 0.50
C 0.33 -2.55 -0.73
C 0.12 -1.07 -0.43
C 0.18 -0.32 -1.77
S 0.09 1.49 -1.74
C 1.63 1.92 -0.84
C 2.86 1.39 -1.54
C 2.94 2.13 -2.89
C 2.81 3.66 -2.79
N 1.61 4.09 -2.04
C 1.74 3.44 -0.75
C 0.81 3.44 0.46
C 1.34 1.99 0.70
C -1.13 -0.71 0.37
C -2.47 -1.12 -0.24
C -3.60 -0.39 0.49
C -3.56 -0.65 1.99
C -2.18 -0.32 2.58
C -1.06 -1.07 1.86
C -1.10 -2.56 2.28
H -1.29 -4.99 2.62
H -1.56 -3.80 0.57
H 0.88 -4.42 0.18
H 1.31 -3.02 1.15
H -0.51 -2.94 -1.31
H 1.22 -2.65 -1.36
H 0.98 -0.74 0.17
H 1.08 -0.61 -2.31
H -0.66 -0.60 -2.40
H 3.74 1.63 -0.93
H 2.86 0.31 -1.70
H 2.15 1.76 -3.54
H 3.90 1.92 -3.38
H 2.75 4.08 -3.80
H 3.72 4.06 -2.32
H 1.61 5.09 -1.95
H 2.75 3.62 -0.34
H -0.24 3.43 0.19
H 1.00 4.18 1.24
H 0.66 1.26 1.12
H 2.27 2.00 1.27
H -1.15 0.39 0.36
H -2.63 -2.20 -0.17
H -2.50 -0.86 -1.30
H -4.57 -0.69 0.08
H -3.49 0.68 0.30
H -3.80 -1.70 2.18
H -4.32 -0.06 2.50
H -2.01 0.76 2.49
H -2.17 -0.56 3.65
H -0.10 -0.67 2.22
H -0.42 -2.68 3.13
H -2.10 -2.80 2.66

Rotational constants (GHz): 0.486, 0.151, 0.135

O[C@@H]1CC[C@@H](CS[C@]23CCCN[C@@H]2CC3)[C@H]2CCCC[C@@H]2C1, C19H33NOS

55
O[C@@H]1CC[C@@H](CS[C@]23CCCN[C@@H]2CC3)[C@H]2CCCC[C@@H]2C1
O 3.48 -0.42 3.45
C 2.30 -1.04 2.96
C 2.52 -1.21 1.47
C 1.32 -1.67 0.65
C 0.23 -0.60 0.54
C -0.42 -0.61 -0.85
S 0.75 -0.14 -2.17
C -0.03 1.44 -2.66
C -1.29 1.21 -3.50
C -0.86 1.16 -4.99
C 0.59 0.72 -5.22
N 1.61 1.54 -4.52
C 0.96 2.28 -3.46
C 1.56 2.80 -2.14
C 0.16 2.49 -1.53
C -0.83 -0.65 1.65
C -2.00 -1.60 1.39
C -3.08 -1.46 2.47
C -2.51 -1.67 3.87
C -1.30 -0.77 4.11
C -0.24 -0.97 3.03
C 1.06 -0.23 3.34
H 3.40 -0.32 4.40
H 2.19 -2.03 3.41
H 2.86 -0.25 1.07
H 3.35 -1.91 1.34
H 0.91 -2.61 1.04
H 1.69 -1.90 -0.35
H 0.74 0.36 0.63
H -1.26 0.08 -0.89
H -0.80 -1.60 -1.09
H -1.80 0.30 -3.20
H -1.99 2.04 -3.35
H -1.52 0.49 -5.54
H -1.00 2.15 -5.43
H 0.81 0.74 -6.29
H 0.70 -0.32 -4.89
H 2.05 2.17 -5.17
H 0.36 3.12 -3.86
H 2.32 2.13 -1.75
H 1.91 3.83 -2.12
H 0.12 2.13 -0.50
H -0.52 3.32 -1.65
H -1.26 0.36 1.72
H -1.63 -2.63 1.37
H -2.45 -1.41 0.42
H -3.50 -0.45 2.40
H -3.89 -2.16 2.28
H -3.28 -1.49 4.62
H -2.20 -2.71 3.97
H -0.87 -0.98 5.09
H -1.61 0.28 4.12
H -0.01 -2.05 3.04
H 1.11 -0.05 4.42
H 1.09 0.75 2.86

Rotational constants (GHz): 0.440, 0.141, 0.120

O[C@@H]1CC[C@@H](CS[C@]23CCCN[C@@H]2CC3)[C@H]2CCCC[C@H]2C1, C19H33NOS

55
O[C@@H]1CC[C@@H](CS[C@]23CCCN[C@@H]2CC3)[C@H]2CCCC[C@H]2C1
O -0.25 4.60 -1.63
C 0.35 3.46 -1.01
C 0.99 2.58 -2.07
C 1.76 1.37 -1.57
C 0.97 0.41 -0.67
C 1.68 -0.95 -0.67
S 0.77 -2.32 0.07
C -0.80 -2.34 -0.88
C -1.92 -1.67 -0.10
C -2.16 -2.55 1.15
C -2.32 -4.06 0.87
N -1.31 -4.68 -0.01
C -1.22 -3.79 -1.15
C -0.31 -3.83 -2.38
C -0.52 -2.28 -2.41
C 0.77 0.92 0.77
C 2.05 1.47 1.40
C 1.89 1.59 2.92
C 0.46 2.04 3.30
C -0.17 2.82 2.16
C -0.41 1.92 0.94
C -0.79 2.76 -0.28
H 0.41 5.01 -2.20
H 1.11 3.79 -0.29
H 1.67 3.20 -2.67
H 0.19 2.26 -2.75
H 2.67 1.69 -1.06
H 2.09 0.81 -2.45
H -0.01 0.26 -1.13
H 2.60 -0.91 -0.09
H 1.97 -1.22 -1.69
H -1.69 -0.64 0.20
H -2.81 -1.65 -0.73
H -3.05 -2.20 1.67
H -1.32 -2.40 1.83
H -3.29 -4.23 0.39
H -2.33 -4.60 1.82
H -0.42 -4.73 0.46
H -2.24 -3.72 -1.54
H 0.72 -4.08 -2.13
H -0.64 -4.41 -3.23
H 0.30 -1.66 -2.77
H -1.43 -2.02 -2.94
H 0.51 0.03 1.35
H 2.90 0.83 1.18
H 2.28 2.45 0.99
H 2.11 0.63 3.39
H 2.62 2.30 3.31
H 0.48 2.63 4.22
H -0.16 1.16 3.51
H -1.12 3.26 2.47
H 0.48 3.66 1.89
H -1.29 1.32 1.18
H -1.34 2.16 -1.01
H -1.48 3.53 0.06

Rotational constants (GHz): 0.419, 0.167, 0.149

O[C@@H]1CC[C@@H](F)CC[C@@H](Cl)C1, C8H14ClFO

25
O[C@@H]1CC[C@@H](F)CC[C@@H](Cl)C1
O 0.93 0.64 -2.62
C 1.11 0.65 -1.20
C 1.19 -0.78 -0.67
C -0.11 -1.57 -0.75
C -0.90 -1.70 0.54
F -0.07 -2.36 1.47
C -1.43 -0.46 1.23
C -0.36 0.54 1.71
C -0.18 1.73 0.79
Cl 1.25 2.67 1.36
C -0.07 1.47 -0.70
H 1.70 0.21 -3.01
H 2.03 1.17 -0.95
H 1.58 -0.78 0.35
H 1.95 -1.29 -1.27
H 0.11 -2.60 -1.06
H -0.76 -1.15 -1.52
H -1.74 -2.37 0.37
H -2.15 0.02 0.57
H -1.99 -0.81 2.10
H -0.65 0.93 2.69
H 0.58 0.03 1.87
H -1.02 2.41 0.93
H -0.99 0.99 -1.03
H -0.03 2.43 -1.22

Rotational constants (GHz): 1.131, 0.773, 0.546